## Acidities, computed (isolated molecules, 298.15 K, from a machine-learned potential, ±0.6 kcal/mol)

### CCc1cc2cccc(-c3ccccc3)c2[nH]1

| ion formed | atom | deprotonation enthalpy (kcal/mol) |
| --- | --- | --- |
| CCc1cc2cccc(-c3ccccc3)c2[n-]1 | N | 345.9 |

### CCc1cc2cccc(C(=O)O)c2[nH]1

| ion formed | atom | deprotonation enthalpy (kcal/mol) |
| --- | --- | --- |
| CCc1cc2cccc(C(=O)O)c2[n-]1 | N | 334.0 |
| CCc1cc2cccc(C(=O)[O-])c2[nH]1 | O | 335.9 |

### CCc1cc2cccc(C(C)=O)c2[nH]1

| ion formed | atom | deprotonation enthalpy (kcal/mol) |
| --- | --- | --- |
| CCc1cc2cccc(C(C)=O)c2[n-]1 | N | 346.0 |
| [CH2-]C(=O)c1cccc2cc(CC)[nH]c12 | C | 358.5 |

### CCc1cc2cccc(C(C)C)c2[nH]1

| ion formed | atom | deprotonation enthalpy (kcal/mol) |
| --- | --- | --- |
| CCc1cc2cccc(C(C)C)c2[n-]1 | N | 346.9 |

### CCc1cc2cccc(C(N)=O)c2[nH]1

| ion formed | atom | deprotonation enthalpy (kcal/mol) |
| --- | --- | --- |
| CCc1cc2cccc(C(N)=O)c2[n-]1 | N | 338.6 |
| CCc1cc2cccc(C([NH-])=O)c2[nH]1 | N | 348.9 |

### CCc1cc2cccc(C)c2[nH]1

| ion formed | atom | deprotonation enthalpy (kcal/mol) |
| --- | --- | --- |
| CCc1cc2cccc(C)c2[n-]1 | N | 348.9 |

### CCc1cc2cccc(C=O)c2[nH]1

| ion formed | atom | deprotonation enthalpy (kcal/mol) |
| --- | --- | --- |
| CCc1cc2cccc(C=O)c2[n-]1 | N | 345.1 |

### CCc1cc2cccc(Cl)c2[nH]1

| ion formed | atom | deprotonation enthalpy (kcal/mol) |
| --- | --- | --- |
| CCc1cc2cccc(Cl)c2[n-]1 | N | 345.2 |

### CCc1cc2cccc(F)c2[nH]1

| ion formed | atom | deprotonation enthalpy (kcal/mol) |
| --- | --- | --- |
| CCc1cc2cccc(F)c2[n-]1 | N | 345.9 |

### CCc1cc2cccc(N(C)C)c2[nH]1

| ion formed | atom | deprotonation enthalpy (kcal/mol) |
| --- | --- | --- |
| CCc1cc2cccc(N(C)C)c2[n-]1 | N | 348.9 |

### CCc1cc2cccc(NC(C)=O)c2[nH]1

| ion formed | atom | deprotonation enthalpy (kcal/mol) |
| --- | --- | --- |
| CCc1cc2cccc(NC(C)=O)c2[n-]1 | N | 341.9 |
| CCc1cc2cccc([N-]C(C)=O)c2[nH]1 | N | 343.0 |
| [CH2-]C(=O)Nc1cccc2cc(CC)[nH]c12 | C | 359.2 |

### CCc1cc2cccc(OC(C)=O)c2[nH]1

| ion formed | atom | deprotonation enthalpy (kcal/mol) |
| --- | --- | --- |
| CCc1cc2cccc(OC(C)=O)c2[n-]1 | N | 342.4 |
| [CH2-]C(=O)Oc1cccc2cc(CC)[nH]c12 | C | 355.3 |